# Bond dissociation enthalpies (calculated, gas phase, 298.15 K, machine-learned potential, ±0.4 kcal/mol)

## CC(O)CC(F)(F)F

| bond | radicals formed | bond dissociation enthalpy (kcal/mol) |
| --- | --- | --- |
| C-F | CC(O)C[C](F)F + [F] (fluorine atom) | 127.5 |
| O-H | CC([O])CC(F)(F)F + [H] (hydrogen atom) | 108.0 |
| C-H | CC(O)[CH]C(F)(F)F + [H] (hydrogen atom) | 103.7 |
| C-H | [CH2]C(O)CC(F)(F)F + [H] (hydrogen atom) | 103.6 |
| C-C | [CH2]C(C)O + F[C](F)F | 101.8 |
| C-O | C[CH]CC(F)(F)F + [OH] (hydroxyl radical) | 95.4 |
| C-H | C[C](O)CC(F)(F)F + [H] (hydrogen atom) | 94.5 |
| C-C | C[CH]O + [CH2]C(F)(F)F | 89.5 |
| C-C | [CH3] (methyl radical) + O[CH]CC(F)(F)F | 87.5 |

## CC(O)CS

| bond | radicals formed | bond dissociation enthalpy (kcal/mol) |
| --- | --- | --- |
| O-H | CC([O])CS + [H] (hydrogen atom) | 107.7 |
| C-H | [CH2]C(O)CS + [H] (hydrogen atom) | 102.8 |
| C-O | C[CH]CS + [OH] (hydroxyl radical) | 96.2 |
| C-H | CC(O)[CH]S + [H] (hydrogen atom) | 94.9 |
| C-H | C[C](O)CS + [H] (hydrogen atom) | 93.4 |
| S-H | CC(O)C[S] + [H] (hydrogen atom) | 87.3 |
| C-C | [CH3] (methyl radical) + O[CH]CS | 86.7 |
| C-C | C[CH]O + [CH2]S | 82.3 |
| C-S | [CH2]C(C)O + [SH] (sulfanyl radical) | 77.3 |

## CC(S)CBr

| bond | radicals formed | bond dissociation enthalpy (kcal/mol) |
| --- | --- | --- |
| C-H | [CH2]C(S)CBr + [H] (hydrogen atom) | 101.5 |
| C-H | CC(S)[CH]Br + [H] (hydrogen atom) | 98.4 |
| C-H | C[C](S)CBr + [H] (hydrogen atom) | 89.8 |
| S-H | CC([S])CBr + [H] (hydrogen atom) | 87.9 |
| C-C | C[CH]S + [CH2]Br | 84.1 |
| C-C | [CH3] (methyl radical) + S[CH]CBr | 81.9 |
| C-S | C[CH]CBr + [SH] (sulfanyl radical) | 70.8 |
| C-Br | [CH2]C(C)S + [Br] (bromine atom) | 70.5 |